# Bond dissociation enthalpies of C=COP(=O)(OC)OC, calculated (isolated molecules, 298.15 K, machine-learned potential, ±2 kJ/mol)

bond: radicals formed, bond dissociation enthalpy (kJ/mol)
C-O: [CH]=C (vinyl radical) + COP([O])(=O)OC, 433.6
O-P: C=C[O] + CO[P](=O)OC, 374.3
O-P: C=CO[P](=O)OC + C[O] (methoxy radical), 471.3
C-O: C=COP([O])(=O)OC + [CH3] (methyl radical), 380.4
C-H: [CH]=COP(=O)(OC)OC + [H] (hydrogen atom), 479.7
C-H: C=[C]OP(=O)(OC)OC + [H] (hydrogen atom), 469.0
C-H: [CH2]OP(=O)(OC)OC=C + [H] (hydrogen atom), 418.8